Calculated bond dissociation enthalpy by substituent (isolated molecules, 298.15 K, from a machine-learned potential, ±0.02 eV):

| substituent | molecule | product | bond dissociation enthalpy (eV) |
| --- | --- | --- | --- |
| dimethoxyphosphoryloxy | COP(=O)(OC)OCCCCC(C)=O | COP(=O)(OC)OCC[CH]CC(C)=O + [H] | 4.193 |
| hydroxymethyl | CC(=O)CCCCCO | CC(=O)C[CH]CCCO + [H] | 4.224 |
| phenyl | CC(=O)CCCCc1ccccc1 | CC(=O)C[CH]CCc1ccccc1 + [H] | 4.234 |
| acetamido | CC(=O)CCCCNC(C)=O | CC(=O)C[CH]CCNC(C)=O + [H] | 4.238 |
| mercapto | CC(=O)CCCCS | CC(=O)C[CH]CCS + [H] | 4.259 |
| methoxycarbonyl | COC(=O)CCCCC(C)=O | COC(=O)CC[CH]CC(C)=O + [H] | 4.262 |
| hydroxy | CC(=O)CCCCO | CC(=O)C[CH]CCO + [H] | 4.266 |
| amino | CC(=O)CCCCN | CC(=O)C[CH]CCN + [H] | 4.266 |
| methylperoxy | COOCCCCC(C)=O | COOCC[CH]CC(C)=O + [H] | 4.266 |
| dimethylphosphoryl | CC(=O)CCCCP(C)(C)=O | CC(=O)C[CH]CCP(C)(C)=O + [H] | 4.269 |
| acetyl | CC(=O)CCCCC(C)=O | CC(=O)C[CH]CCC(C)=O + [H] | 4.272 |
| carbamoyl | CC(=O)CCCCC(N)=O | CC(=O)C[CH]CCC(N)=O + [H] | 4.273 |
| dimethylamino | CC(=O)CCCCN(C)C | CC(=O)C[CH]CCN(C)C + [H] | 4.273 |
| aminomethyl | CC(=O)CCCCCN | CC(=O)C[CH]CCCN + [H] | 4.277 |
| benzyl | CC(=O)CCCCCc1ccccc1 | CC(=O)C[CH]CCCc1ccccc1 + [H] | 4.277 |
| sulfooxy | CC(=O)CCCCOS(=O)(=O)O | CC(=O)C[CH]CCOS(=O)(=O)O + [H] | 4.281 |
| methylsulfonyl | CC(=O)CCCCS(C)(=O)=O | CC(=O)C[CH]CCS(C)(=O)=O + [H] | 4.284 |
| vinyl | C=CCCCCC(C)=O | C=CCC[CH]CC(C)=O + [H] | 4.285 |
| chloro | CC(=O)CCCCCl | CC(=O)C[CH]CCCl + [H] | 4.295 |
| tert-butyl | CC(=O)CCCCC(C)(C)C | CC(=O)C[CH]CCC(C)(C)C + [H] | 4.295 |
| cyano | CC(=O)CCCCC#N | CC(=O)C[CH]CCC#N + [H] | 4.296 |
| isopropyl | CC(=O)CCCCC(C)C | CC(=O)C[CH]CCC(C)C + [H] | 4.297 |
| methoxy | COCCCCC(C)=O | COCC[CH]CC(C)=O + [H] | 4.298 |
| cyclopropyl | CC(=O)CCCCC1CC1 | CC(=O)C[CH]CCC1CC1 + [H] | 4.301 |
| methyl | CCCCCC(C)=O | CCC[CH]CC(C)=O + [H] | 4.302 |
| acetoxy | CC(=O)CCCCOC(C)=O | CC(=O)C[CH]CCOC(C)=O + [H] | 4.303 |
| formyl | CC(=O)CCCCC=O | CC(=O)C[CH]CCC=O + [H] | 4.305 |
| ethynyl | C#CCCCCC(C)=O | C#CCC[CH]CC(C)=O + [H] | 4.305 |
| nitro | CC(=O)CCCC[N+](=O)[O-] | CC(=O)C[CH]CC[N+](=O)[O-] + [H] | 4.308 |
| nitrooxy | CC(=O)CCCCO[N+](=O)[O-] | CC(=O)C[CH]CCO[N+](=O)[O-] + [H] | 4.309 |
| methylthio | CSCCCCC(C)=O | CSCC[CH]CC(C)=O + [H] | 4.309 |
| ethyl | CCCCCCC(C)=O | CCCC[CH]CC(C)=O + [H] | 4.309 |
| carboxy | CC(=O)CCCCC(=O)O | CC(=O)C[CH]CCC(=O)O + [H] | 4.312 |
| H | CCCCC(C)=O | CC[CH]CC(C)=O + [H] | 4.318 |
| bromo | CC(=O)CCCCBr | CC(=O)C[CH]CCBr + [H] | 4.321 |
| fluoro | CC(=O)CCCCF | CC(=O)C[CH]CCF + [H] | 4.326 |
| azido | CC(=O)CCCCN=[N+]=[N-] | CC(=O)C[CH]CCN=[N+]=[N-] + [H] | 4.327 |
| trifluoromethyl | CC(=O)CCCCC(F)(F)F | CC(=O)C[CH]CCC(F)(F)F + [H] | 4.329 |

| substituent | molecule | product | bond dissociation enthalpy (eV) |
| --- | --- | --- | --- |
| dimethylamino | CC(=O)Nc1nc(N(C)C)c[nH]1 | CC(=O)NC1=NC(N(C)C)=C[N]1 + [H] | 3.365 |
| amino | CC(=O)Nc1nc(N)c[nH]1 | CC(=O)NC1=NC(N)=C[N]1 + [H] | 3.432 |
| methoxy | COc1c[nH]c(NC(C)=O)n1 | COC1=C[N]C(NC(C)=O)=N1 + [H] | 3.489 |
| hydroxy | CC(=O)Nc1nc(O)c[nH]1 | CC(=O)NC1=NC(O)=C[N]1 + [H] | 3.578 |
| methylthio | CSc1c[nH]c(NC(C)=O)n1 | CSC1=C[N]C(NC(C)=O)=N1 + [H] | 3.586 |
| mercapto | CC(=O)Nc1nc(S)c[nH]1 | CC(=O)NC1=NC(S)=C[N]1 + [H] | 3.679 |
| acetamido | CC(=O)Nc1c[nH]c(NC(C)=O)n1 | CC(=O)NC1=C[N]C(NC(C)=O)=N1 + [H] | 3.680 |
| phenyl | CC(=O)Nc1nc(-c2ccccc2)c[nH]1 | CC(=O)NC1=NC(c2ccccc2)=C[N]1 + [H] | 3.724 |
| cyclopropyl | CC(=O)Nc1nc(C2CC2)c[nH]1 | CC(=O)NC1=NC(C2CC2)=C[N]1 + [H] | 3.736 |
| vinyl | C=Cc1c[nH]c(NC(C)=O)n1 | C=CC1=C[N]C(NC(C)=O)=N1 + [H] | 3.749 |
| fluoro | CC(=O)Nc1nc(F)c[nH]1 | CC(=O)NC1=NC(F)=C[N]1 + [H] | 3.759 |
| acetoxy | CC(=O)Nc1nc(OC(C)=O)c[nH]1 | CC(=O)NC1=NC(OC(C)=O)=C[N]1 + [H] | 3.787 |
| chloro | CC(=O)Nc1nc(Cl)c[nH]1 | CC(=O)NC1=NC(Cl)=C[N]1 + [H] | 3.798 |
| bromo | CC(=O)Nc1nc(Br)c[nH]1 | CC(=O)NC1=NC(Br)=C[N]1 + [H] | 3.808 |
| methyl | CC(=O)Nc1nc(C)c[nH]1 | CC(=O)NC1=NC(C)=C[N]1 + [H] | 3.822 |
| ethynyl | C#Cc1c[nH]c(NC(C)=O)n1 | C#CC1=C[N]C(NC(C)=O)=N1 + [H] | 3.827 |
| ethyl | CCc1c[nH]c(NC(C)=O)n1 | CCC1=C[N]C(NC(C)=O)=N1 + [H] | 3.829 |
| isopropyl | CC(=O)Nc1nc(C(C)C)c[nH]1 | CC(=O)NC1=NC(C(C)C)=C[N]1 + [H] | 3.834 |
| benzyl | CC(=O)Nc1nc(Cc2ccccc2)c[nH]1 | CC(=O)NC1=NC(Cc2ccccc2)=C[N]1 + [H] | 3.844 |
| tert-butyl | CC(=O)Nc1nc(C(C)(C)C)c[nH]1 | CC(=O)NC1=NC(C(C)(C)C)=C[N]1 + [H] | 3.845 |
| hydroxymethyl | CC(=O)Nc1nc(CO)c[nH]1 | CC(=O)NC1=NC(CO)=C[N]1 + [H] | 3.855 |
| aminomethyl | CC(=O)Nc1nc(CN)c[nH]1 | CC(=O)NC1=NC(CN)=C[N]1 + [H] | 3.860 |
| H | CC(=O)Nc1ncc[nH]1 | CC(=O)NC1=NC=C[N]1 + [H] | 3.911 |
| acetyl | CC(=O)Nc1nc(C(C)=O)c[nH]1 | CC(=O)NC1=NC(C(C)=O)=C[N]1 + [H] | 3.960 |
| carbamoyl | CC(=O)Nc1nc(C(N)=O)c[nH]1 | CC(=O)NC1=NC(C(N)=O)=C[N]1 + [H] | 3.967 |
| methoxycarbonyl | COC(=O)c1c[nH]c(NC(C)=O)n1 | COC(=O)C1=C[N]C(NC(C)=O)=N1 + [H] | 3.979 |
| formyl | CC(=O)Nc1nc(C=O)c[nH]1 | CC(=O)NC1=NC(C=O)=C[N]1 + [H] | 3.985 |
| cyano | CC(=O)Nc1nc(C#N)c[nH]1 | CC(=O)NC1=NC(C#N)=C[N]1 + [H] | 4.008 |
| carboxy | CC(=O)Nc1nc(C(=O)O)c[nH]1 | CC(=O)NC1=NC(C(=O)O)=C[N]1 + [H] | 4.040 |
| nitro | CC(=O)Nc1nc([N+](=O)[O-])c[nH]1 | CC(=O)NC1=NC([N+](=O)[O-])=C[N]1 + [H] | 4.049 |
| trifluoromethyl | CC(=O)Nc1nc(C(F)(F)F)c[nH]1 | CC(=O)NC1=NC(C(F)(F)F)=C[N]1 + [H] | 4.063 |
| methylsulfonyl | CC(=O)Nc1nc(S(C)(=O)=O)c[nH]1 | CC(=O)NC1=NC(S(C)(=O)=O)=C[N]1 + [H] | 4.074 |

| substituent | molecule | product | bond dissociation enthalpy (eV) |
| --- | --- | --- | --- |
| mercapto | O=C(CBr)CC(O)S | O=[C]CBr + [CH2]C(O)S | 3.600 |
| carboxy | O=C(CBr)CC(O)C(=O)O | O=[C]CBr + [CH2]C(O)C(=O)O | 3.689 |
| H | O=C(CBr)CCO | O=[C]CBr + [CH2]CO | 3.707 |
| ethynyl | C#CC(O)CC(=O)CBr | C#CC([CH2])O + O=[C]CBr | 3.714 |
| cyano | N#CC(O)CC(=O)CBr | [CH2]C(O)C#N + O=[C]CBr | 3.717 |
| vinyl | C=CC(O)CC(=O)CBr | [CH2]C(O)C=C + O=[C]CBr | 3.726 |
| phenoxy | O=C(CBr)CC(O)Oc1ccccc1 | O=[C]CBr + [CH2]C(O)Oc1ccccc1 | 3.746 |
| 4-cyanophenyl | N#Cc1ccc(C(O)CC(=O)CBr)cc1 | [CH2]C(O)c1ccc(C#N)cc1 + O=[C]CBr | 3.748 |
| acetamido | CC(=O)NC(O)CC(=O)CBr | [CH2]C(O)NC(C)=O + O=[C]CBr | 3.778 |